# Electron affinities of radicals, computed (isolated molecules, 298.15 K, ±2 kJ/mol)

radical	anion	electron affinity (kJ/mol)
COC(=O)[C]1CCC(=O)C(C(=O)O)C1	COC(=O)[C-]1CCC(=O)C(C(=O)O)C1	223
COC(=O)C1CCC(=O)[C](C(=O)O)C1	COC(=O)C1CCC(=O)[C-](C(=O)O)C1	309
COC(=O)C1CCC(=O)C(C([O])=O)C1	COC(=O)C1CCC(=O)C(C(=O)[O-])C1	387